# Bond strengths of COc1cccc(C(=O)NCNC(C)=O)c1 (computed, isolated molecules, 298.15 K, machine-learned potential, ±0.6 kcal/mol)

bond  radicals formed                                      bond dissociation enthalpy (kcal/mol)
C-O   methyl radical, [CH3] + CC(=O)NCNC(=O)c1cccc([O])c1  66.9
C-C   COc1cccc(C(=O)NCN[C]=O)c1 + methyl radical, [CH3]    89.5
C-H   COc1cccc(C(=O)N[CH]NC(C)=O)c1 + hydrogen atom, [H]   92.3
C-N   COc1cccc(C([NH])=O)c1 + [CH2]NC(C)=O                 92.9
C-N   [CH2]NC(=O)c1cccc(OC)c1 + CC([NH])=O                 93.4
C-H   [CH2]Oc1cccc(C(=O)NCNC(C)=O)c1 + hydrogen atom, [H]  98.5
C-H   [CH2]C(=O)NCNC(=O)c1cccc(OC)c1 + hydrogen atom, [H]  98.6
C-N   COc1cccc(C(=O)NC[NH])c1 + acetyl radical, C[C]=O     99.1
C-N   COc1cccc([C]=O)c1 + CC(=O)NC[NH]                     99.2
C-O   methoxy radical, C[O] + CC(=O)NCNC(=O)c1c[c]ccc1     102.7
C-C   COc1c[c]ccc1 + CC(=O)NCN[C]=O                        102.9
N-H   COc1cccc(C(=O)[N]CNC(C)=O)c1 + hydrogen atom, [H]    108.7
N-H   COc1cccc(C(=O)NC[N]C(C)=O)c1 + hydrogen atom, [H]    110.3
C-H   COc1cc[c]c(C(=O)NCNC(C)=O)c1 + hydrogen atom, [H]    112.3
C-H   COc1c[c]cc(C(=O)NCNC(C)=O)c1 + hydrogen atom, [H]    112.9
C-H   COc1[c]ccc(C(=O)NCNC(C)=O)c1 + hydrogen atom, [H]    113.4
C-H   COc1[c]c(C(=O)NCNC(C)=O)ccc1 + hydrogen atom, [H]    114.8